## Enthalpies of homolysis of O=C(COC(F)(F)F)NO, computed (gas phase, 298.15 K, some bonds left out, ±0.5 kcal/mol)

bond	radicals formed	enthalpy of homolysis (kcal/mol)
C-O	[CH2]C(=O)NO + [O]C(F)(F)F	91.8
C-O	[O]CC(=O)NO + F[C](F)F	102.8
C-F	O=C(CO[C](F)F)NO + [F]	128.0
C-N	O=[C]COC(F)(F)F + [NH]O	80.2
N-O	[NH]C(=O)COC(F)(F)F + [OH]	72.4
C-H	O=C([CH]OC(F)(F)F)NO + [H]	94.2
N-H	O=C(COC(F)(F)F)[N]O + [H]	88.2
O-H	[O]NC(=O)COC(F)(F)F + [H]	81.1